Calculated geometry and vibrations of CC(C)(C)[C@@H]1C(=O)N[C@H]1CC(=O)O, C9H15NO3 (isolated molecules, Å, at the energy minimum)

Frequencies (harmonic, cm-1): 42, 56, 69, 92, 108, 136, 213, 225, 234, 272, 277, 297, 338, 343, 397, 404, 432, 466, 515, 541, 578, 642, 663, 684, 743, 810, 880, 893, 920, 952, 955, 966, 984, 1033, 1053, 1056, 1089, 1110, 1163, 1179, 1194, 1212, 1252, 1262, 1276, 1300, 1313, 1347, 1387, 1401, 1402, 1407, 1432, 1438, 1456, 1488, 1492, 1496, 1512, 1516, 1527, 1809, 1843, 3021, 3027, 3033, 3050, 3059, 3075, 3095, 3100, 3102, 3103, 3107, 3115, 3122, 3623, 3768
Zero-point energy: 622 kJ/mol
Entropy at 298.15 K (vibrations below 60 cm^-1 counted as 60): 490.4 J/(mol K)
Rotational constants (GHz): 1.372, 0.462, 0.398

28
C9H15NO3
H 2.75 -1.37 4.36
H -2.38 1.42 -2.49
C -1.17 -0.92 -1.81
H -2.08 -0.47 0.75
C 1.11 -0.01 1.99
H 0.21 0.16 2.58
N 1.92 -0.54 -0.31
C -2.24 0.36 0.05
C -1.16 0.39 -1.03
H -2.16 -1.07 -2.27
H -0.98 -1.78 -1.17
H 2.69 -1.19 -0.33
H -2.25 1.29 0.62
C 0.77 -0.45 0.59
C 0.20 0.63 -0.37
O 2.44 -2.01 2.20
H 0.19 -1.37 0.61
H -0.43 -0.91 -2.61
H 0.22 1.62 0.08
H -0.64 1.61 -2.74
C 1.45 0.36 -1.23
C 1.97 -1.02 2.70
C -1.42 1.55 -1.99
H -3.23 0.24 -0.40
O 1.86 0.74 -2.29
H -1.45 2.50 -1.45
O 2.18 -0.69 3.99
H 1.66 0.94 1.97